Conformers, computed (gas phase, atoms numbered as in the SMILES, hydrogens last, machine-learned potential, ±0.004 eV)

O=CC/C=C\CS

conformer: shape | ΔE (eV)
- 1: O1-C2-C3-C4 -10°; C2-C3-C4-C5 75°; C4-C5-C6-S7 -114°; C5-C6-S7-H15 59° | 0.000
- 2: O1-C2-C3-C4 -103°; C2-C3-C4-C5 86°; C4-C5-C6-S7 -108°; C5-C6-S7-H15 72° | 0.019
- 3: O1-C2-C3-C4 2°; C2-C3-C4-C5 -126°; C4-C5-C6-S7 110°; C5-C6-S7-H15 -52° | 0.035
- 4: O1-C2-C3-C4 -1°; C2-C3-C4-C5 123°; C4-C5-C6-S7 113°; C5-C6-S7-H15 -55° | 0.041
- 5: O1-C2-C3-C4 116°; C2-C3-C4-C5 -84°; C4-C5-C6-S7 -101°; C5-C6-S7-H15 -169° | 0.061

15
O=CC/C=C\CS conformer 1, 0.000 eV
O -1.3052 -0.6370 -1.5140
C -0.8609 0.4699 -1.6877
C -0.2899 1.3604 -0.6086
C -0.5064 0.8835 0.7958
C 0.1461 -0.1254 1.3774
C 1.1930 -0.9651 0.7294
S 0.6476 -2.6928 0.5458
H -0.8303 0.9047 -2.7028
H 0.7729 1.4701 -0.8485
H -0.7178 2.3539 -0.7576
H -1.2781 1.3872 1.3627
H -0.1169 -0.4017 2.3908
H 1.4911 -0.5799 -0.2424
H 2.0835 -1.0260 1.3547
H -0.4286 -2.4017 -0.1950

15
O=CC/C=C\CS conformer 2, 0.019 eV
O -1.2536 -1.9998 0.0053
C -1.0413 -1.3370 0.9923
C -1.0986 0.1700 1.0139
C 0.3181 0.6863 1.0166
C 1.0584 0.8915 -0.0777
C 0.6160 0.6898 -1.4881
S 1.3857 -0.7776 -2.2476
H -0.7382 -1.8224 1.9365
H -1.6160 0.4973 1.9160
H -1.6568 0.5026 0.1424
H 0.7783 0.8421 1.9838
H 2.0852 1.2107 0.0517
H -0.4621 0.6030 -1.5831
H 0.9438 1.5206 -2.1111
H 0.6812 -1.6772 -1.5508

15
O=CC/C=C\CS conformer 3, 0.035 eV
O 2.1076 -0.3876 -1.8976
C 2.1672 -0.6948 -0.7336
C 0.9695 -0.9471 0.1480
C -0.3325 -0.8199 -0.5736
C -1.3668 -0.0533 -0.2190
C -1.4275 0.8514 0.9642
S -1.4201 2.6061 0.4701
H 3.1454 -0.8152 -0.2346
H 1.0525 -0.2718 1.0021
H 1.0973 -1.9548 0.5599
H -0.4160 -1.3987 -1.4842
H -2.2401 -0.0398 -0.8594
H -0.6274 0.6696 1.6755
H -2.3721 0.7294 1.4927
H -0.3370 2.5263 -0.3105

15
O=CC/C=C\CS conformer 4, 0.041 eV
O 2.6334 -0.5636 1.4982
C 2.0841 0.4976 1.3431
C 1.0169 0.7671 0.3115
C 0.7000 -0.4162 -0.5434
C -0.4949 -0.9913 -0.7012
C -1.7703 -0.5721 -0.0537
S -2.9671 0.0881 -1.2599
H 2.3525 1.3655 1.9720
H 0.1463 1.1616 0.8385
H 1.3871 1.5983 -0.2995
H 1.5411 -0.8413 -1.0755
H -0.5736 -1.8321 -1.3791
H -2.2795 -1.4337 0.3768
H -1.6225 0.1528 0.7410
H -2.1537 1.0194 -1.7689

O=CC/C=C/C[N+](=O)[O-]

- 1: O1-C2-C3-C4 -3°; C2-C3-C4-C5 -127°; C4-C5-C6-N7 117°; C5-C6-N7-O8 -115° | 0.000
- 2: O1-C2-C3-C4 -5°; C2-C3-C4-C5 -132°; C4-C5-C6-N7 -122°; C5-C6-N7-O8 -51° | 0.017
- 3: O1-C2-C3-C4 -114°; C2-C3-C4-C5 -107°; C4-C5-C6-N7 117°; C5-C6-N7-O8 61° | 0.033
- 4: O1-C2-C3-C4 -118°; C2-C3-C4-C5 -110°; C4-C5-C6-N7 -118°; C5-C6-N7-O8 -63° | 0.034

16
O=CC/C=C/C[N+](=O)[O-] conformer 1, 0.000 eV
O -2.1614 -2.0685 -1.3813
C -1.0294 -2.1983 -1.7747
C 0.1653 -1.5104 -1.1630
C -0.1922 -0.5849 -0.0489
C 0.1831 0.6912 -0.0002
C -0.2035 1.5925 1.1238
N 1.0301 2.0559 1.8447
O 1.1840 1.6959 2.9993
O 1.8029 2.7558 1.2087
H -0.8023 -2.8614 -2.6276
H 0.8332 -2.3049 -0.8116
H 0.7079 -0.9934 -1.9577
H -0.8066 -0.9941 0.7442
H 0.7899 1.1279 -0.7839
H -0.8217 1.0934 1.8611
H -0.6792 2.5034 0.7672

16
O=CC/C=C/C[N+](=O)[O-] conformer 2, 0.017 eV
O -0.9295 2.7616 1.1156
C -1.6963 1.8833 1.4206
C -1.3778 0.4113 1.3379
C -0.0428 0.1276 0.7341
C 0.1503 -0.7702 -0.2298
C 1.4998 -1.0513 -0.7960
N 1.5135 -0.8116 -2.2800
O 0.6367 -1.3552 -2.9328
O 2.4033 -0.1114 -2.7307
H -2.7034 2.1228 1.8046
H -1.4372 0.0286 2.3633
H -2.1804 -0.0850 0.7877
H 0.7935 0.7030 1.1126
H -0.6755 -1.3386 -0.6386
H 1.7744 -2.0999 -0.6902
H 2.2715 -0.4149 -0.3785

16
O=CC/C=C/C[N+](=O)[O-] conformer 3, 0.033 eV
O -1.5294 -0.1942 3.6137
C -1.3097 0.3740 2.5745
C -1.5355 -0.2359 1.2093
C -0.2224 -0.4159 0.5095
C 0.1858 0.3359 -0.5125
C 1.5168 0.1503 -1.1595
N 1.3315 -0.2473 -2.5964
O 0.7419 0.5483 -3.3104
O 1.7719 -1.3283 -2.9475
H -0.8981 1.3996 2.5661
H -2.0459 -1.1881 1.3420
H -2.1692 0.4403 0.6322
H 0.4313 -1.1900 0.8971
H -0.4507 1.1089 -0.9247
H 2.0817 1.0794 -1.1976
H 2.1000 -0.6372 -0.6957

16
O=CC/C=C/C[N+](=O)[O-] conformer 4, 0.034 eV
O -3.5604 1.2680 -0.4607
C -2.4960 1.1238 0.0847
C -1.1746 1.5635 -0.5069
C -0.2845 0.3754 -0.7107
C 0.8122 0.1351 0.0069
C 1.6613 -1.0725 -0.2089
N 1.6695 -1.9091 1.0389
O 2.1585 -1.3977 2.0340
O 1.1837 -3.0253 0.9780
H -2.4258 0.6333 1.0720
H -1.3774 2.0786 -1.4445
H -0.7047 2.2576 0.1929
H -0.5852 -0.3322 -1.4763
H 1.1333 0.8213 0.7806
H 2.7037 -0.8112 -0.3776
H 1.2863 -1.7087 -1.0024

O=NOC/C=C/CBr

- 1: O1-N2-O3-C4 177°; N2-O3-C4-C5 -100°; O3-C4-C5-C6 2°; C5-C6-C7-Br8 -115° | 0.000
- 2: O1-N2-O3-C4 179°; N2-O3-C4-C5 -113°; O3-C4-C5-C6 -119°; C5-C6-C7-Br8 115° | 0.001
- 3: O1-N2-O3-C4 177°; N2-O3-C4-C5 -89°; O3-C4-C5-C6 123°; C5-C6-C7-Br8 -114° | 0.002
- 4: O1-N2-O3-C4 -177°; N2-O3-C4-C5 91°; O3-C4-C5-C6 -123°; C5-C6-C7-Br8 -117° | 0.011
- 5: O1-N2-O3-C4 179°; N2-O3-C4-C5 -110°; O3-C4-C5-C6 -120°; C5-C6-C7-Br8 -116° | 0.012

14
O=NOC/C=C/CBr conformer 1, 0.000 eV
O -1.1951 3.1728 -1.1534
N -0.6330 2.6665 -0.2630
O -1.3712 1.5472 0.2325
C -0.6236 0.9199 1.2715
C 0.1025 -0.2960 0.7935
C 0.1075 -0.7330 -0.4647
C 0.8390 -1.9532 -0.8809
Br 2.2918 -1.4923 -2.1115
H 0.0790 1.6456 1.6863
H -1.3395 0.6606 2.0512
H 0.6562 -0.8355 1.5553
H -0.4374 -0.1967 -1.2306
H 0.2171 -2.6434 -1.4409
H 1.3066 -2.4626 -0.0453

14
O=NOC/C=C/CBr conformer 2, 0.001 eV
O -0.9314 4.1541 0.2859
N -1.2997 3.0553 0.4463
O -0.6787 2.1710 -0.4786
C -1.1377 0.8290 -0.2468
C -0.0156 -0.0157 0.2512
C 0.4269 -1.0931 -0.3966
C 1.5375 -1.9391 0.1006
Br 0.8822 -3.7321 0.5337
H -1.5221 0.4512 -1.1922
H -1.9523 0.8766 0.4771
H 0.4409 0.2834 1.1885
H -0.0323 -1.3897 -1.3331
H 2.3054 -2.1008 -0.6486
H 1.9770 -1.5503 1.0126

14
O=NOC/C=C/CBr conformer 3, 0.002 eV
O -0.4795 3.8144 -0.6174
N -0.3550 2.8490 0.0331
O -1.4605 1.9744 -0.1444
C -1.2364 0.7791 0.6243
C -0.5013 -0.2443 -0.1739
C 0.6555 -0.7777 0.2189
C 1.3866 -1.7978 -0.5697
Br 1.4242 -3.4997 0.3969
H -0.6916 1.0336 1.5328
H -2.2334 0.4348 0.8921
H -0.9526 -0.5480 -1.1120
H 1.1030 -0.4725 1.1580
H 2.4304 -1.5422 -0.7165
H 0.9106 -2.0030 -1.5222

14
O=NOC/C=C/CBr conformer 4, 0.011 eV
O -1.7330 3.0621 1.4815
N -1.0206 2.5197 0.7290
O -1.7581 1.6611 -0.1361
C -0.8389 0.9623 -0.9918
C -0.4213 -0.3321 -0.3794
C 0.8530 -0.6514 -0.1529
C 1.2691 -1.9463 0.4372
Br 2.1530 -1.6510 2.1574
H 0.0236 1.5983 -1.1872
H -1.3859 0.8092 -1.9201
H -1.2135 -1.0220 -0.1105
H 1.6410 0.0512 -0.3991
H 2.0071 -2.4650 -0.1662
H 0.4244 -2.5963 0.6381

O=NOC/C=C\CBr

- 1: O1-N2-O3-C4 177°; N2-O3-C4-C5 -84°; O3-C4-C5-C6 116°; C5-C6-C7-Br8 101° | 0.000
- 2: O1-N2-O3-C4 179°; N2-O3-C4-C5 -112°; O3-C4-C5-C6 -116°; C5-C6-C7-Br8 -102° | 0.010
- 3: O1-N2-O3-C4 -177°; N2-O3-C4-C5 92°; O3-C4-C5-C6 -125°; C5-C6-C7-Br8 116° | 0.022
- 4: O1-N2-O3-C4 -179°; N2-O3-C4-C5 108°; O3-C4-C5-C6 125°; C5-C6-C7-Br8 -116° | 0.029

14
O=NOC/C=C\CBr conformer 1, 0.000 eV
O 2.2618 0.6410 2.6531
N 1.4284 0.6950 1.8317
O 1.9950 0.8936 0.5480
C 0.9308 0.8906 -0.4246
C 0.5729 -0.5021 -0.8250
C -0.6010 -1.1001 -0.6009
C -1.7511 -0.5023 0.1228
Br -3.0964 0.1388 -1.1504
H 0.0841 1.4458 -0.0275
H 1.3367 1.4415 -1.2697
H 1.3470 -1.0553 -1.3422
H -0.7506 -2.1047 -0.9756
H -1.4871 0.3539 0.7308
H -2.2705 -1.2355 0.7294

14
O=NOC/C=C\CBr conformer 2, 0.010 eV
O 1.1402 -3.3916 2.0978
N 1.4614 -2.4010 1.5651
O 0.3955 -1.8771 0.7809
C 0.8147 -0.6554 0.1495
C 0.0607 0.4968 0.7222
C -0.7922 1.2835 0.0601
C -1.1912 1.1248 -1.3607
Br -0.2323 2.4090 -2.4894
H 1.8846 -0.5375 0.3264
H 0.6545 -0.7756 -0.9183
H 0.2489 0.7019 1.7689
H -1.2381 2.1197 0.5831
H -2.2401 1.3532 -1.5128
H -0.9664 0.1491 -1.7729

14
O=NOC/C=C\CBr conformer 3, 0.022 eV
O -0.6648 3.3826 1.1104
N -0.2195 2.3071 1.0052
O 0.5574 2.1942 -0.1863
C 1.0252 0.8403 -0.3022
C 0.0617 0.0276 -1.1020
C -0.5251 -1.1118 -0.7247
C -0.3270 -1.8135 0.5682
Br -2.0048 -1.8279 1.5753
H 1.9866 0.9188 -0.8063
H 1.1880 0.4420 0.6964
H -0.1792 0.4333 -2.0768
H -1.2211 -1.5845 -1.4062
H -0.0792 -2.8608 0.4301
H 0.4018 -1.3473 1.2189

14
O=NOC/C=C\CBr conformer 4, 0.029 eV
O -3.4022 0.6796 2.2999
N -2.7034 1.0285 1.4291
O -1.8549 -0.0310 1.0024
C -0.9943 0.4376 -0.0480
C 0.4007 0.5594 0.4675
C 1.4951 -0.0108 -0.0436
C 1.5496 -0.8860 -1.2410
Br 2.1175 -2.6848 -0.7202
H -1.3730 1.4051 -0.3822
H -1.0850 -0.2743 -0.8634
H 0.5070 1.1791 1.3497
H 2.4448 0.1638 0.4461
H 2.2991 -0.5554 -1.9526
H 0.5990 -1.0108 -1.7438

O=NOC/C=C\CF

- 1: O1-N2-O3-C4 -177°; N2-O3-C4-C5 87°; O3-C4-C5-C6 -117°; C5-C6-C7-F8 -115° | 0.000
- 2: O1-N2-O3-C4 179°; N2-O3-C4-C5 -109°; O3-C4-C5-C6 -128°; C5-C6-C7-F8 136° | 0.002
- 3: O1-N2-O3-C4 -178°; N2-O3-C4-C5 94°; O3-C4-C5-C6 -146°; C5-C6-C7-F8 -19° | 0.012
- 4: O1-N2-O3-C4 178°; N2-O3-C4-C5 -98°; O3-C4-C5-C6 -140°; C5-C6-C7-F8 -15° | 0.015
- 5: O1-N2-O3-C4 176°; N2-O3-C4-C5 -94°; O3-C4-C5-C6 -20°; C5-C6-C7-F8 -163° | 0.018

14
O=NOC/C=C\CF conformer 1, 0.000 eV
O 1.2592 -2.7571 -1.8458
N 0.8685 -2.0594 -0.9903
O -0.5376 -1.8935 -1.0753
C -0.9535 -0.9708 -0.0495
C -0.8592 0.4378 -0.5375
C -0.0686 1.3972 -0.0505
C 0.9005 1.2612 1.0739
F 0.4865 2.0587 2.1380
H -0.3663 -1.1513 0.8470
H -1.9884 -1.2379 0.1528
H -1.4997 0.6743 -1.3788
H -0.1179 2.3820 -0.4982
H 0.9905 0.2423 1.4400
H 1.8859 1.6165 0.7744

14
O=NOC/C=C\CF conformer 2, 0.002 eV
O 3.9356 0.7902 -1.1506
N 3.1840 0.2619 -0.4268
O 1.8863 0.8370 -0.5323
C 0.9846 0.1500 0.3490
C 0.0298 -0.6731 -0.4493
C -1.3008 -0.6567 -0.3561
C -2.1182 0.1917 0.5562
F -3.1929 0.7102 -0.1551
H 0.4887 0.9109 0.9459
H 1.5809 -0.4790 1.0124
H 0.4928 -1.3529 -1.1544
H -1.8771 -1.3256 -0.9831
H -2.5325 -0.3955 1.3767
H -1.5612 1.0309 0.9675

14
O=NOC/C=C\CF conformer 3, 0.012 eV
O -0.3550 2.5887 2.8737
N -0.0370 1.6590 2.2350
O 0.4816 2.0609 0.9802
C 0.8052 0.8893 0.2103
C -0.3510 0.5452 -0.6773
C -0.7664 -0.6665 -1.0460
C -0.1844 -1.9916 -0.6799
F 1.1248 -1.8890 -0.2352
H 1.0742 0.0835 0.8849
H 1.6816 1.1671 -0.3721
H -0.8930 1.4049 -1.0525
H -1.6346 -0.7331 -1.6912
H -0.7627 -2.4649 0.1156
H -0.1835 -2.6534 -1.5456

14
O=NOC/C=C\CF conformer 4, 0.015 eV
O -3.5598 1.8671 -1.1447
N -2.8677 0.9291 -1.0199
O -1.5042 1.3043 -0.9929
C -0.6893 0.1349 -0.7977
C -0.3202 0.0254 0.6493
C 0.8481 -0.3393 1.1777
C 2.1053 -0.7395 0.4808
F 1.9029 -1.0390 -0.8570
H -1.2625 -0.7347 -1.1219
H 0.1698 0.2514 -1.4457
H -1.1257 0.2684 1.3324
H 0.9295 -0.3625 2.2583
H 2.5278 -1.6264 0.9534
H 2.8460 0.0608 0.5279

O=S(=O)(O)OC/C=C/CO

- 1: O1-S2-O4-H11 -159°; O1-S2-O5-C6 162°; S2-O5-C6-C7 67°; O5-C6-C7-C8 -104°; C7-C8-C9-O10 -88°; hydrogen bond O4-H···O10 1.89 Å | 0.000
- 2: O1-S2-O4-H11 27°; O1-S2-O5-C6 175°; S2-O5-C6-C7 -177°; O5-C6-C7-C8 -122°; C7-C8-C9-O10 -123° | 0.111
- 3: O1-S2-O4-H11 27°; O1-S2-O5-C6 175°; S2-O5-C6-C7 -171°; O5-C6-C7-C8 -123°; C7-C8-C9-O10 -124° | 0.111
- 4: O1-S2-O4-H11 -160°; O1-S2-O5-C6 -39°; S2-O5-C6-C7 -175°; O5-C6-C7-C8 -122°; C7-C8-C9-O10 -123° | 0.117
- 5: O1-S2-O4-H11 -162°; O1-S2-O5-C6 -39°; S2-O5-C6-C7 178°; O5-C6-C7-C8 121°; C7-C8-C9-O10 -121° | 0.119

18
O=S(=O)(O)OC/C=C/CO conformer 1, 0.000 eV
O -0.2666 -3.5959 0.5643
S -0.1158 -2.2736 0.1069
O -0.1018 -1.9374 -1.2742
O -1.2178 -1.4335 0.8263
O 1.2306 -1.7648 0.7602
C 1.8730 -0.5971 0.1796
C 1.0108 0.5993 0.3938
C 0.2844 1.1307 -0.5882
C -0.8657 2.0346 -0.2990
O -1.9750 1.1313 -0.1544
H -1.4162 -0.5961 0.3594
H 2.8187 -0.5446 0.7100
H 2.0441 -0.7810 -0.8783
H 0.8701 0.9294 1.4173
H 0.3793 0.7499 -1.5976
H -0.7050 2.5879 0.6275
H -1.0578 2.7350 -1.1113
H -2.7893 1.6259 -0.0423

18
O=S(=O)(O)OC/C=C/CO conformer 2, 0.111 eV
O -2.5172 2.9451 1.2143
S -1.1384 2.7678 0.9659
O -0.3475 3.7132 0.2770
O -0.4002 2.5346 2.3447
O -1.0085 1.3670 0.2824
C 0.3194 0.9914 -0.1887
C 0.1801 -0.3245 -0.8647
C 0.8561 -1.4084 -0.4866
C 0.7533 -2.7296 -1.1780
O 0.3642 -3.7599 -0.2817
H -1.0315 2.1486 2.9643
H 0.6598 1.7710 -0.8674
H 0.9901 0.9328 0.6674
H -0.4902 -0.3652 -1.7159
H 1.5143 -1.3663 0.3751
H 0.0647 -2.6565 -2.0240
H 1.7256 -3.0340 -1.5621
H -0.4942 -3.5270 0.0780

18
O=S(=O)(O)OC/C=C/CO conformer 3, 0.111 eV
O 0.6463 -3.8904 -0.9672
S 0.9161 -2.6132 -1.5061
O 2.1764 -2.2423 -2.0238
O -0.1133 -2.3258 -2.6715
O 0.4678 -1.5900 -0.4112
C 0.7434 -0.1830 -0.6755
C 0.4351 0.5600 0.5736
C -0.4425 1.5607 0.6281
C -0.7281 2.3396 1.8713
O -2.1099 2.3148 2.1974
H -0.9147 -2.8346 -2.4982
H 1.7926 -0.1003 -0.9524
H 0.1177 0.1433 -1.5049
H 0.9894 0.2683 1.4586
H -1.0070 1.8406 -0.2553
H -0.1166 1.9631 2.6958
H -0.4854 3.3911 1.7266
H -2.3674 1.3981 2.3147

18
O=S(=O)(O)OC/C=C/CO conformer 4, 0.117 eV
O -1.4386 -2.5542 -1.9901
S -0.0324 -2.4515 -1.9178
O 0.8157 -3.5555 -1.6803
O 0.4052 -1.7606 -3.2721
O 0.3641 -1.3752 -0.8543
C -0.4642 -0.1750 -0.8109
C 0.1671 0.7483 0.1675
C -0.4723 1.2150 1.2393
C 0.1418 2.1647 2.2164
O 0.1206 1.6434 3.5365
H 1.3424 -1.9433 -3.4131
H -0.4861 0.2513 -1.8144
H -1.4702 -0.4605 -0.5150
H 1.1868 1.0546 -0.0372
H -1.4864 0.8922 1.4513
H 1.1590 2.4164 1.9037
H -0.4336 3.0881 2.2624
H 0.5813 0.8018 3.5283